Proton affinities, calculated (gas phase, 298.15 K, machine-learned potential, ±0.02 eV)

NCc1ccnc(O)n1

| ion formed | atom | proton affinity (eV) |
| --- | --- | --- |
| NCc1ccnc(O)[nH+]1 | N | 9.812 |
| [NH3+]Cc1ccnc(O)n1 | N | 9.665 |
| NCc1cc[nH+]c(O)n1 | N | 9.614 |
| NCc1ccnc([OH2+])n1 | O | 7.802 |

CC(=O)NC1CSNC(Cl)CC1N

| ion formed | atom | proton affinity (eV) |
| --- | --- | --- |
| CC(=O)NC1CSNC(Cl)CC1[NH3+] | N | 10.031 |
| CC(=O)NC1CS[NH2+]C(Cl)CC1N | N | 9.489 |
| CC(=[OH+])NC1CSNC(Cl)CC1N | O | 9.472 |
| CC(=O)NC1C[SH+]NC(Cl)CC1N | S | 8.563 |

CC(C)(C)C1(C)CO1

| ion formed | atom | proton affinity (eV) |
| --- | --- | --- |
| CC(C)(C)C1(C)C[OH+]1 | O | 8.659 |

COC(=O)CC(C)CC(C)=O

| ion formed | atom | proton affinity (eV) |
| --- | --- | --- |
| COC(=[OH+])CC(C)CC(C)=O | O | 9.444 |
| COC(=O)CC(C)CC(C)=[OH+] | O | 9.406 |

CC(=O)N[SiH2]CCN

| ion formed | atom | proton affinity (eV) |
| --- | --- | --- |
| CC(=O)N[SiH2]CC[NH3+] | N | 10.230 |

CC(N)c1ccco1

| ion formed | atom | proton affinity (eV) |
| --- | --- | --- |
| CC([NH3+])c1ccco1 | N | 9.589 |